**Reaction energies (calculated, gas phase, 298.15 K, ±3 kJ/mol)**

reaction: ΔH (kJ/mol) | ΔG (kJ/mol)
- N#CC(N)Cc1ccccc1 + chlorine, ClCl = N#CC(N)C(Cl)c1ccccc1 + hydrogen chloride, Cl: -116 | -113
- N#CC(N)Cc1ccccc1 + chlorine, ClCl = N#CC(N)(Cl)Cc1ccccc1 + hydrogen chloride, Cl: -122 | -119